## Effects of one substituent (calculated, isolated molecules, 298.15 K, ±1.9 kJ/mol)

### Bond dissociation enthalpy

substituent	molecule	product	bond dissociation enthalpy (kJ/mol)
dimethylamino	CN(C)NCC(=O)O	CN(C)[NH] + [CH2]C(=O)O	256
4-chlorophenyl	O=C(O)CNc1ccc(Cl)cc1	[CH2]C(=O)O + [NH]c1ccc(Cl)cc1	288
methylsulfinyl	CS(=O)NCC(=O)O	CS([NH])=O + [CH2]C(=O)O	298
methyl	CNCC(=O)O	C[NH] + [CH2]C(=O)O	329
aminomethyl	NCNCC(=O)O	[NH]CN + [CH2]C(=O)O	329

substituent	molecule	product	bond dissociation enthalpy (kJ/mol)
H	CSSCBr	C[S] + [S]CBr	275
acetoxy	CC(=O)OCSSCBr	CC(=O)OC[S] + [S]CBr	276
bromo	BrCSSCBr	[S]CBr + [S]CBr	279
methylthio	CSCSSCBr	CSC[S] + [S]CBr	280
propynyl	CC#CCSSCBr	CC#CC[S] + [S]CBr	283

### Proton affinity

substituent	molecule	product	proton affinity (kJ/mol)
H	C#Cc1ccno1	C#Cc1cc[nH+]o1	847
phenyl	C#Cc1cc(-c2ccccc2)no1	C#Cc1cc(-c2ccccc2)[nH+]o1	885
amino	C#Cc1cc(N)no1	C#Cc1cc(N)[nH+]o1	891
acetamido	C#Cc1cc(NC(C)=O)no1	C#Cc1cc(NC(C)=O)[nH+]o1	900
dimethylamino	C#Cc1cc(N(C)C)no1	C#Cc1cc(N(C)C)[nH+]o1	919